# Bond lengths and angles, calculated (gas phase, atoms numbered as in the SMILES, hydrogens last)

## OB(O)C1=CCC1

bond: length (Å)
- O1-B2: 1.369
- B2-O3: 1.360
- B2-C4: 1.552
- C4=C5: 1.350
- C5-C6: 1.510
- C6-C7: 1.561
- C7-C4: 1.524

angle: value (degrees)
- O1-B2-O3: 118.2
- O1-B2-C4: 123.1
- O3-B2-C4: 118.7
- B2-C4-C5: 133.8
- B2-C4-C7: 133.5
- C5-C4-C7: 92.6
- C4-C5-C6: 95.3
- C5-C6-C7: 85.4
- C6-C7-C4: 86.7

## CC[C@@H]1CC[C@@H](O)C1

bond: length (Å)
- C1-C2: 1.523
- C2-C3: 1.520
- C3-C4: 1.537
- C4-C5: 1.544
- C5-C6: 1.531
- C6-O7: 1.428
- C6-C8: 1.523
- C8-C3: 1.527

angle: value (degrees)
- C1-C2-C3: 113.0
- C2-C3-C4: 114.2
- C2-C3-C8: 114.1
- C4-C3-C8: 102.4
- C3-C4-C5: 105.9
- C4-C5-C6: 106.2
- C5-C6-O7: 106.8
- C5-C6-C8: 104.2
- O7-C6-C8: 111.2
- C6-C8-C3: 103.7

## C[S@@](=O)CCOO

bond: length (Å)
- C1-S2: 1.793
- S2=O3: 1.493
- S2-C4: 1.809
- C4-C5: 1.522
- C5-O6: 1.410
- O6-O7: 1.447

angle: value (degrees)
- C1-S2-O3: 105.2
- C1-S2-C4: 96.1
- O3-S2-C4: 106.2
- S2-C4-C5: 110.5
- C4-C5-O6: 112.9
- C5-O6-O7: 107.0

## CC[C@@]1(C(=O)O)CCN(C)C1

bond: length (Å)
- C1-C2: 1.524
- C2-C3: 1.526
- C3-C4: 1.533
- C4=O5: 1.202
- C4-O6: 1.341
- C3-C7: 1.558
- C7-C8: 1.536
- C8-N9: 1.463
- N9-C10: 1.449
- N9-C11: 1.460
- C11-C3: 1.538

angle: value (degrees)
- C1-C2-C3: 115.2
- C2-C3-C4: 111.0
- C2-C3-C7: 113.5
- C2-C3-C11: 112.3
- C4-C3-C7: 110.0
- C4-C3-C11: 108.0
- C7-C3-C11: 101.6
- C3-C4-O5: 123.9
- C3-C4-O6: 115.1
- O5-C4-O6: 121.0
- C3-C7-C8: 105.4
- C7-C8-N9: 104.1
- C8-N9-C10: 113.7
- C8-N9-C11: 103.6

## CN(CC(=O)O)C(=O)CC(F)(F)F

bond: length (Å)
- C1-N2: 1.454
- N2-C3: 1.440
- C3-C4: 1.514
- C4=O5: 1.201
- C4-O6: 1.343
- N2-C7: 1.365
- C7=O8: 1.218
- C7-C9: 1.521
- C9-C10: 1.508
- C10-F11: 1.338
- C10-F12: 1.342
- C10-F13: 1.331

angle: value (degrees)
- C1-N2-C3: 116.5
- C1-N2-C7: 124.6
- C3-N2-C7: 115.2
- N2-C3-C4: 111.8
- C3-C4-O5: 125.3
- C3-C4-O6: 110.8
- O5-C4-O6: 123.8
- N2-C7-O8: 121.9
- N2-C7-C9: 118.4
- O8-C7-C9: 119.7
- C7-C9-C10: 112.8
- C9-C10-F11: 110.4
- C9-C10-F12: 112.2
- C9-C10-F13: 112.2

## NC(=O)c1nc(/C(=N/O)OC(F)(F)F)no1

bond: length (Å)
- N1-C2: 1.348
- C2=O3: 1.209
- C2-C4: 1.500
- C4:N5: 1.295
- N5:C6: 1.373
- C6-C7: 1.463
- C7=N8: 1.274
- N8-O9: 1.373
- C7-O10: 1.374
- O10-C11: 1.363
- C11-F12: 1.327
- C11-F13: 1.328
- C11-F14: 1.313
- C6:N15: 1.309
- N15:O16: 1.388
- O16:C4: 1.330

angle: value (degrees)
- N1-C2-O3: 126.3
- N1-C2-C4: 112.1
- O3-C2-C4: 121.6
- C2-C4-N5: 127.1
- C2-C4-O16: 118.6
- N5-C4-O16: 114.4
- C4-N5-C6: 101.3
- N5-C6-C7: 123.9
- N5-C6-N15: 114.7
- C7-C6-N15: 121.4
- C6-C7-N8: 118.8
- C6-C7-O10: 117.0
- N8-C7-O10: 123.9
- C7-N8-O9: 112.6